Isomers, computed (gas phase, 298.15 K, machine-learned potential, ±0.2 kcal/mol)

C8H16Si:

isomer	enthalpy above the lowest of these (kcal/mol)
C=C([SiH3])/C=C/C(C)(C)C	0.0
C=C([SiH3])/C=C\C(C)(C)C	7.4

C12H18N4OS:

isomer	enthalpy above the lowest of these (kcal/mol)
c1cnc(CS[C@H]2C[C@H]3CNCOC[C@@H]3N2)nc1	0.1
c1cnc(CS[C@H]2C[C@@H]3CNCOC[C@@H]3N2)nc1	3.7
c1cnc(CS[C@H]2C[C@@H]3CNCOC[C@H]3N2)nc1	3.0
c1cnc(CS[C@H]2C[C@H]3CNCOC[C@H]3N2)nc1	0.0

C2H4O2S:

isomer	enthalpy above the lowest of these (kcal/mol)
S[C@H]1COO1	97.4
C[S@](=O)C=O	41.5
O=C[C@H](O)S	21.3
CS/C=[O+]\[O-]	112.3
O=C(O)CS	0.0
O=C(S)CO	13.1